## Reaction enthalpies from bond strengths, computed (isolated molecules, 298.15 K, bond dissociation enthalpies in kJ/mol, ±3 kJ/mol)

COC(=O)C1CNNC1OCC(=O)c1cccnc1 + ClCl → Cl + COC(=O)C1C(Cl)NNC1OCC(=O)c1cccnc1: ΔH -126 kJ/mol
  broken: H-C in COC(=O)C1CNNC1OCC(=O)c1cccnc1 391, Cl-Cl in ClCl 242
  formed: H-Cl in Cl 431, C-Cl in COC(=O)C1C(Cl)NNC1OCC(=O)c1cccnc1 328